Proton affinities of C#Cc1cocc1SC (computed, gas phase, 298.15 K, machine-learned potential, ±2 kJ/mol)

| ion formed | atom | proton affinity (kJ/mol) |
| --- | --- | --- |
| C#Cc1cocc1[SH+]C | S | 833 |